**Electron affinities of radicals, calculated (isolated molecules, 298.15 K, ±2 kJ/mol)**

radical,anion,electron affinity (kJ/mol)
N#Cc1ccc(C([O])C=CCCO)cc1,N#Cc1ccc(C([O-])C=CCCO)cc1,299.8
CN(C)c1cc2ccc([NH])cc2o1,CN(C)c1cc2ccc([NH-])cc2o1,137.5
[CH2]C(=O)c1cccc(CCc2ccccc2)c1,[CH2-]C(=O)c1cccc(CCc2ccccc2)c1,200.0
CC(C)c1ncc([S])cn1,CC(C)c1ncc([S-])cn1,269.3
[CH2]C(=O)NC1COC(C#N)C1,[CH2-]C(=O)NC1COC(C#N)C1,192.0
CC(=O)[N]C1COC(C#N)C1,CC(=O)[N-]C1COC(C#N)C1,322.8
CC(=O)NC1CO[C](C#N)C1,CC(=O)NC1CO[C-](C#N)C1,141.3
Cc1cc(C([O])=O)ns1,Cc1cc(C(=O)[O-])ns1,355.2